**Conformers (calculated, gas phase, atoms numbered as in the SMILES, hydrogens last, ±0.1 kcal/mol)**

**C=CCCC(=O)/C=C(/O)P(C)C**

conformer: shape | ΔE (kcal/mol)
- 1: C1-C2-C3-C4 116°; C2-C3-C4-C5 70°; C3-C4-C5-O6 7°; C4-C5-C7-C8 -179°; C7-C8-O9-H21 180° | 0.00
- 2: C1-C2-C3-C4 118°; C2-C3-C4-C5 -60°; C3-C4-C5-O6 114°; C4-C5-C7-C8 165°; C7-C8-O9-H21 174° | 0.37
- 3: C1-C2-C3-C4 112°; C2-C3-C4-C5 -71°; C3-C4-C5-O6 -28°; C4-C5-C7-C8 -167°; C7-C8-O9-H21 -174° | 0.38
- 4: C1-C2-C3-C4 114°; C2-C3-C4-C5 69°; C3-C4-C5-O6 9°; C4-C5-C7-C8 -9°; C7-C8-O9-H21 -1° | 1.13
- 5: C1-C2-C3-C4 119°; C2-C3-C4-C5 179°; C3-C4-C5-O6 -3°; C4-C5-C7-C8 6°; C7-C8-O9-H21 1° | 1.24

**C=CCCC(=O)/C=C(\O)P(C)C**

- 1: C1-C2-C3-C4 117°; C2-C3-C4-C5 69°; C3-C4-C5-O6 12°; C4-C5-C7-C8 -178°; C7-C8-O9-H21 0°; hydrogen bond O9-H···O6 1.67 Å | 0.00
- 2: C1-C2-C3-C4 117°; C2-C3-C4-C5 176°; C3-C4-C5-O6 -4°; C4-C5-C7-C8 179°; C7-C8-O9-H21 0°; hydrogen bond O9-H···O6 1.67 Å | 0.10
- 3: C1-C2-C3-C4 1°; C2-C3-C4-C5 -179°; C3-C4-C5-O6 0°; C4-C5-C7-C8 -179°; C7-C8-O9-H21 0°; hydrogen bond O9-H···O6 1.67 Å | 0.25
- 4: C1-C2-C3-C4 0°; C2-C3-C4-C5 71°; C3-C4-C5-O6 37°; C4-C5-C7-C8 -180°; C7-C8-O9-H21 0°; hydrogen bond O9-H···O6 1.66 Å | 0.42